**Conformers of CS(=O)(=O)C/C=N\CC(F)(F)F (computed, isolated molecules, atoms numbered as in the SMILES, hydrogens last, ±0.4 kJ/mol)**

conformer: shape | energy above the lowest (kJ/mol)
1: C1-S2-C5-C6 56°; S2-C5-C6-N7 83°; C6-N7-C8-C9 151°; N7-C8-C9-F10 -180° | 0.0
2: C1-S2-C5-C6 -66°; S2-C5-C6-N7 138°; C6-N7-C8-C9 -100°; N7-C8-C9-F10 -57° | 0.7
3: C1-S2-C5-C6 -56°; S2-C5-C6-N7 -87°; C6-N7-C8-C9 -102°; N7-C8-C9-F10 63° | 1.7
4: C1-S2-C5-C6 65°; S2-C5-C6-N7 -120°; C6-N7-C8-C9 177°; N7-C8-C9-F10 -61° | 2.7